## Bonds broken and formed (calculated, isolated molecules, 298.15 K, bond dissociation enthalpies in kcal/mol, ±0.5 kcal/mol)

CN(C=CCO)CC=O + N → NCO + C=CN(C)CC=O: ΔH 5.5 kcal/mol
  broken: C-C in CN(C=CCO)CC=O 99.2, N-H in N 107.2
  formed: C-N in NCO 88.1, C-H in C=CN(C)CC=O 112.8

OC(=CCF)CC1CCC1 + CCl → CC(O)=CCF + ClCC1CCC1: ΔH -2.2 kcal/mol
  broken: C-C in OC(=CCF)CC1CCC1 102.2, C-Cl in CCl 83.6
  formed: C-C in CC(O)=CCF 103.6, C-Cl in ClCC1CCC1 84.4

COP(=O)(CCCC=O)OC + N → CN + COP(=O)(O)CCCC=O: ΔH -3.9 kcal/mol
  broken: C-O in COP(=O)(CCCC=O)OC 90.7, N-H in N 107.2
  formed: C-N in CN 84.2, O-H in COP(=O)(O)CCCC=O 117.6